Conformers of CSc1cc(CCO)ccc1/C=C\C1CCC1 (calculated, gas phase, atoms numbered as in the SMILES, hydrogens last, from a machine-learned potential, ±0.4 kJ/mol)

| conformer | shape | relative energy (kJ/mol) |
| --- | --- | --- |
| 1 | C1-S2-C3-C4 -7°; C4-C5-C6-C7 92°; C5-C6-C7-O8 -61°; C6-C7-O8-H26 59°; C10-C11-C12-C13 -45° | 0.0 |
| 2 | C1-S2-C3-C4 7°; C4-C5-C6-C7 91°; C5-C6-C7-O8 -62°; C6-C7-O8-H26 60°; C10-C11-C12-C13 49° | 3.4 |
| 3 | C1-S2-C3-C4 -114°; C4-C5-C6-C7 -96°; C5-C6-C7-O8 63°; C6-C7-O8-H26 -58°; C10-C11-C12-C13 44° | 7.9 |
| 4 | C1-S2-C3-C4 -111°; C4-C5-C6-C7 102°; C5-C6-C7-O8 -61°; C6-C7-O8-H26 -64°; C10-C11-C12-C13 47° | 10.6 |
| 5 | C1-S2-C3-C4 -113°; C4-C5-C6-C7 -86°; C5-C6-C7-O8 -178°; C6-C7-O8-H26 -66°; C10-C11-C12-C13 45° | 12.7 |